Conformers (calculated, isolated molecules, atoms numbered as in the SMILES, hydrogens last, machine-learned potential, ±0.1 kcal/mol)

C#CC[C@@](N)(C#N)C[C@H]1CO1:

| conformer | shape | energy above the lowest (kcal/mol) |
| --- | --- | --- |
| 1 | C2-C3-C4-N5 -179°; C3-C4-N5-H15 -166°; C3-C4-C8-C9 -172°; C4-C8-C9-C10 -141°; hydrogen bond N5-H···O11 2.18 Å | 0.00 |
| 2 | C2-C3-C4-N5 -59°; C3-C4-N5-H15 67°; C3-C4-C8-C9 -172°; C4-C8-C9-C10 -141°; hydrogen bond N5-H···O11 2.24 Å | 0.01 |
| 3 | C2-C3-C4-N5 -60°; C3-C4-N5-H15 53°; C3-C4-C8-C9 56°; C4-C8-C9-C10 -153° | 0.47 |
| 4 | C2-C3-C4-N5 63°; C3-C4-N5-H15 -172°; C3-C4-C8-C9 -176°; C4-C8-C9-C10 -144° | 1.25 |
| 5 | C2-C3-C4-N5 -177°; C3-C4-N5-H15 176°; C3-C4-C8-C9 62°; C4-C8-C9-C10 -149° | 1.78 |

CC(=O)COc1cccc(C(C)(C)C)c1:

| conformer | shape | energy above the lowest (kcal/mol) |
| --- | --- | --- |
| 1 | C1-C2-C4-O5 -28°; C2-C4-O5-C6 -71°; C4-O5-C6-C7 -179°; C9-C10-C11-C12 1° | 0.00 |
| 2 | C1-C2-C4-O5 -27°; C2-C4-O5-C6 -71°; C4-O5-C6-C7 179°; C9-C10-C11-C12 59° | 0.31 |
| 3 | C1-C2-C4-O5 22°; C2-C4-O5-C6 74°; C4-O5-C6-C7 -2°; C9-C10-C11-C12 121° | 0.52 |
| 4 | C1-C2-C4-O5 -6°; C2-C4-O5-C6 178°; C4-O5-C6-C7 1°; C9-C10-C11-C12 179° | 0.97 |
| 5 | C1-C2-C4-O5 -1°; C2-C4-O5-C6 179°; C4-O5-C6-C7 -180°; C9-C10-C11-C12 -1° | 1.04 |

CC(=O)CCC(=O)O/N=C/C(F)(F)F:

| conformer | shape | energy above the lowest (kcal/mol) |
| --- | --- | --- |
| 1 | C1-C2-C4-C5 -159°; C2-C4-C5-C6 68°; C4-C5-C6-O7 4°; C5-C6-O8-N9 -2°; C6-O8-N9-C10 178° | 0.00 |
| 2 | C1-C2-C4-C5 167°; C2-C4-C5-C6 -66°; C4-C5-C6-O7 -17°; C5-C6-O8-N9 176°; C6-O8-N9-C10 175° | 0.07 |
| 3 | C1-C2-C4-C5 168°; C2-C4-C5-C6 -65°; C4-C5-C6-O7 -22°; C5-C6-O8-N9 174°; C6-O8-N9-C10 172° | 0.08 |
| 4 | C1-C2-C4-C5 180°; C2-C4-C5-C6 -180°; C4-C5-C6-O7 0°; C5-C6-O8-N9 180°; C6-O8-N9-C10 180° | 1.04 |

CC(=O)CCC(=O)O/N=C\C(F)(F)F:

| conformer | shape | energy above the lowest (kcal/mol) |
| --- | --- | --- |
| 1 | C1-C2-C4-C5 -166°; C2-C4-C5-C6 67°; C4-C5-C6-O7 14°; C5-C6-O8-N9 -177°; C6-O8-N9-C10 -177° | 0.00 |
| 2 | C1-C2-C4-C5 160°; C2-C4-C5-C6 -67°; C4-C5-C6-O7 -6°; C5-C6-O8-N9 2°; C6-O8-N9-C10 -178° | 0.88 |
| 3 | C1-C2-C4-C5 -179°; C2-C4-C5-C6 178°; C4-C5-C6-O7 1°; C5-C6-O8-N9 -180°; C6-O8-N9-C10 -179° | 1.01 |
| 4 | C1-C2-C4-C5 -173°; C2-C4-C5-C6 -172°; C4-C5-C6-O7 8°; C5-C6-O8-N9 -176°; C6-O8-N9-C10 -177° | 1.05 |
| 5 | C1-C2-C4-C5 -180°; C2-C4-C5-C6 -180°; C4-C5-C6-O7 0°; C5-C6-O8-N9 0°; C6-O8-N9-C10 180° | 1.78 |

C#C[C@@H]1CCC[C@@H]1[C@@H](C)C[N+](=O)[O-]:

| conformer | shape | energy above the lowest (kcal/mol) |
| --- | --- | --- |
| 1 | C6-C7-C8-C9 62°; C7-C8-C10-N11 -63°; C8-C10-N11-O12 87° | 0.00 |
| 2 | C6-C7-C8-C9 63°; C7-C8-C10-N11 -178°; C8-C10-N11-O12 115° | 0.66 |
| 3 | C6-C7-C8-C9 -60°; C7-C8-C10-N11 57°; C8-C10-N11-O12 -110° | 2.35 |
| 4 | C6-C7-C8-C9 -59°; C7-C8-C10-N11 176°; C8-C10-N11-O12 113° | 2.87 |
| 5 | C6-C7-C8-C9 176°; C7-C8-C10-N11 168°; C8-C10-N11-O12 118° | 3.20 |

C#C[C@@H]1CCC[C@@H]1[C@H](C)C[N+](=O)[O-]:

| conformer | shape | energy above the lowest (kcal/mol) |
| --- | --- | --- |
| 1 | C6-C7-C8-C9 -177°; C7-C8-C10-N11 65°; C8-C10-N11-O12 -87° | 0.00 |
| 2 | C6-C7-C8-C9 -176°; C7-C8-C10-N11 -177°; C8-C10-N11-O12 66° | 0.24 |
| 3 | C6-C7-C8-C9 -172°; C7-C8-C10-N11 -69°; C8-C10-N11-O12 125° | 1.01 |
| 4 | C6-C7-C8-C9 63°; C7-C8-C10-N11 -177°; C8-C10-N11-O12 60° | 2.21 |
| 5 | C6-C7-C8-C9 81°; C7-C8-C10-N11 -173°; C8-C10-N11-O12 57° | 3.09 |